## Molecules in contact (calculated, gas phase, best geometry found, against the relaxed molecules far apart, from a machine-learned potential, ±0.1 kcal/mol)

{"pair": "hydrogen sulfide, S with benzonitrile, N#Cc1ccccc1", "binding_energy_kcal_per_mol": 3.5, "closest_contact": "H···N 2.52 Å"}
{"pair": "ethanol, CCO with benzonitrile, N#Cc1ccccc1", "binding_energy_kcal_per_mol": 3.6, "closest_contact": "H···C 2.71 Å"}
{"pair": "CSCCF with methylamine, CN", "binding_energy_kcal_per_mol": 4.6, "closest_contact": "F···H 2.36 Å"}
{"pair": "CS[C@@H]1O[C@@H]1C with methyl formate, COC=O", "binding_energy_kcal_per_mol": 4.9, "closest_contact": "H···O 2.44 Å"}
{"pair": "CCN=O with water, O", "binding_energy_kcal_per_mol": 4.9, "closest_contact": "N···H 2.08 Å"}
{"pair": "CC#C/C=N/C with ethylene oxide, C1CO1", "binding_energy_kcal_per_mol": 5.2, "closest_contact": "H···O 2.43 Å"}
{"pair": "C#CC[C@@H](N)F with hydrogen bromide, Br", "binding_energy_kcal_per_mol": 6.8, "closest_contact": "N···H 1.81 Å"}
{"pair": "CCCN=C=N with N-methylacetamide, CNC(C)=O", "binding_energy_kcal_per_mol": 7.3, "closest_contact": "N···H 2.40 Å"}
{"pair": "CCC(=O)NC with benzonitrile, N#Cc1ccccc1", "binding_energy_kcal_per_mol": 7.7, "closest_contact": "O···H 2.18 Å"}
{"pair": "OCCCC=S with pyridine, c1ccncc1", "binding_energy_kcal_per_mol": 9.3, "closest_contact": "H···N 1.85 Å"}
{"pair": "CC(C)[C@@H](O)Cl with ethanol, CCO", "binding_energy_kcal_per_mol": 9.7, "closest_contact": "H···O 1.82 Å"}
{"pair": "ammonium, [NH4+] with acetaldehyde, CC=O", "binding_energy_kcal_per_mol": 24.6, "closest_contact": "H···O 1.61 Å"}